Conformers (computed, isolated molecules, atoms numbered as in the SMILES, hydrogens last, ±0.4 kJ/mol)

**C=C[C@@H]1S[C@H](N(N)CC)N[C@@H](C#N)[C@@H]1[C@H](C)c1ccccc1C**

conformer,shape,energy above the lowest (kJ/mol)
1,C1-C2-C3-S4 5°; S4-C5-N6-N7 172°; C5-N6-N7-H29 65°; C5-N6-C8-C9 -172°; C11-C14-C15-C16 143°; C2 on C3 equatorial; N6 on C5 equatorial; C12 on C11 axial; C15 on C14 axial,0.0
2,C1-C2-C3-S4 -136°; S4-C5-N6-N7 -60°; C5-N6-N7-H29 -155°; C5-N6-C8-C9 166°; C11-C14-C15-C16 169°; C2 on C3 equatorial; N6 on C5 equatorial; C12 on C11 axial; C15 on C14 axial,0.5
3,C1-C2-C3-S4 -104°; S4-C5-N6-N7 -67°; C5-N6-N7-H29 86°; C5-N6-C8-C9 166°; C11-C14-C15-C16 -63°,4.2
4,C1-C2-C3-S4 -8°; S4-C5-N6-N7 171°; C5-N6-N7-H29 152°; C5-N6-C8-C9 54°; C11-C14-C15-C16 161°; C2 on C3 equatorial; N6 on C5 equatorial; C12 on C11 axial; C15 on C14 axial; hydrogen bond N7-H···N10 2.20 Å,16.5
5,C1-C2-C3-S4 122°; S4-C5-N6-N7 -60°; C5-N6-N7-H29 87°; C5-N6-C8-C9 -69°; C11-C14-C15-C16 -179°,19.2

**C=C(/C=C/c1ccc(C)cc1)c1cccs1**

conformer,shape,energy above the lowest (kJ/mol)
1,C1-C2-C3-C4 169°; C3-C4-C5-C6 177°; C1-C2-C12-C13 134°,0.0
2,C1-C2-C3-C4 -38°; C3-C4-C5-C6 168°; C1-C2-C12-C13 159°,3.7
3,C1-C2-C3-C4 42°; C3-C4-C5-C6 -160°; C1-C2-C12-C13 -162°,4.0
4,C1-C2-C3-C4 38°; C3-C4-C5-C6 -170°; C1-C2-C12-C13 29°,6.5
5,C1-C2-C3-C4 -27°; C3-C4-C5-C6 11°; C1-C2-C12-C13 34°,12.0